Calculated positions (Å), displacements from the relaxed shape (Å), forces (eV/Å, ±0.009) and work on the way back, half of force times distance (eV), distorted molecules. Atoms in the order of the SMILES, hydrogens last

**CC(C)c1ccnc(CCO)n1**

atom x y z dx dy dz Fx Fy Fz work
C1 -2.180 1.750 0.383 -0.203 -0.024 -0.047 7.006 4.039 -2.884 0.692
C2 -0.456 1.773 0.775 0.041 -0.059 -0.027 -4.880 6.701 0.033 0.298
C3 -0.271 1.366 2.145 -0.005 0.065 -0.070 1.339 -2.085 2.304 0.152
C4 0.202 1.060 -0.246 -0.120 0.005 -0.052 2.831 -1.627 1.923 0.224
C5 1.322 1.563 -0.772 0.056 -0.092 0.245 2.007 3.120 -5.742 0.791
C6 2.105 0.658 -1.996 0.153 -0.176 -0.098 -2.089 9.103 4.858 1.199
N7 1.746 -0.455 -1.753 0.002 0.025 0.217 -0.870 -7.099 -3.884 0.511
C8 0.631 -1.044 -1.127 -0.187 -0.069 0.016 3.800 10.537 5.096 0.678
C9 0.683 -2.331 -1.298 0.123 0.123 -0.084 -5.372 -10.897 1.089 1.046
C10 0.000 -3.230 -0.055 -0.056 -0.175 -0.144 8.481 11.135 2.131 1.365
O11 -1.067 -2.808 0.421 0.185 -0.178 0.005 -9.691 6.049 1.877 1.430
N12 0.087 -0.293 -0.059 -0.014 -0.030 0.208 -1.334 -3.611 -4.618 0.417
H13 -2.602 2.276 1.083 -0.037 -0.076 -0.059 -2.641 2.835 3.514 0.163
H14 -2.231 0.812 0.456 0.100 0.068 0.005 -1.580 -7.400 0.246 0.330
H15 -2.167 2.144 -0.610 -0.015 -0.031 -0.043 -0.668 0.150 -0.449 -0.012
H16 -0.174 2.956 0.888 -0.011 0.085 0.132 -0.448 -2.593 -1.359 0.197
H17 -0.684 0.226 2.191 -0.101 -0.035 -0.092 1.230 2.699 0.938 0.152
H18 -0.682 2.145 2.869 0.162 0.261 -0.063 -0.074 -1.556 -0.841 0.183
H19 0.882 1.490 2.293 0.097 0.133 -0.200 -1.777 -1.043 0.235 0.179
H20 1.352 2.710 -0.850 -0.104 -0.007 0.121 0.262 -1.670 0.422 -0.018
H21 2.691 1.350 -2.703 -0.008 0.111 -0.133 -0.057 -2.211 0.822 0.177
H22 1.460 -2.988 -1.510 -0.022 -0.048 0.022 2.185 0.343 -0.814 0.041
H23 -0.122 -2.627 -1.981 0.062 0.007 0.013 0.014 0.140 -0.817 0.004
H24 0.782 -2.745 0.940 0.027 0.072 0.042 -0.108 -2.057 -2.444 0.127
H25 0.046 -4.162 -0.094 0.030 -0.024 -0.088 0.669 -8.069 -1.007 -0.151
H26 -1.210 -1.612 0.504 -0.013 0.054 0.067 1.765 -4.934 -0.632 0.166

Sum of the work: 10.341 eV. Energy above the relaxed shape: 11.500 eV

**C=C[C@H](C#N)CCl**

atom x y z dx dy dz Fx Fy Fz work
C1 -0.020 2.001 0.323 0.000 0.000 0.000 0.234 0.763 0.246 0.000
C2 0.614 0.833 0.355 0.000 0.000 0.000 -1.048 1.481 1.582 0.000
C3 -0.010 -0.290 -0.277 -0.254 0.085 0.189 6.959 -2.632 -4.744 1.444
C4 -0.892 -0.105 -1.352 0.000 0.000 0.000 -2.006 0.603 0.185 0.000
N5 -1.805 0.098 -2.032 0.000 0.000 0.000 0.015 -0.046 -0.592 0.000
C6 -0.112 -1.587 0.402 0.000 0.000 0.000 -1.561 -0.544 1.782 0.000
Cl7 1.300 -2.120 1.343 0.000 0.000 0.000 -0.086 0.318 -0.284 0.000
H8 -0.869 2.172 -0.325 0.000 0.000 0.000 -0.105 -0.068 0.147 0.000
H9 0.305 2.818 0.949 0.000 0.000 0.000 0.172 0.188 -0.241 0.000
H10 1.464 0.685 1.009 0.000 0.000 0.000 -0.065 -0.229 -0.150 0.000
H11 1.093 -0.656 -1.095 0.000 0.000 0.000 -2.314 0.834 1.563 0.000
H12 -0.901 -1.336 1.105 0.000 0.000 0.000 -0.247 -0.970 0.679 0.000
H13 -0.420 -2.426 -0.215 0.000 0.000 0.000 0.052 0.300 -0.174 0.000

Sum of the work: 1.444 eV. Energy above the relaxed shape: 1.846 eV